# Reaction enthalpies from bond strengths (calculated, isolated molecules, 298.15 K, bond dissociation enthalpies in kJ/mol, from a machine-learned potential, ±2 kJ/mol)

O=C(CCO)OC(=O)CC(F)F + methane (C) → CC(=O)OC(=O)CCO + CC(F)F: ΔH -5.2 kJ/mol
  broken: C-C in O=C(CCO)OC(=O)CC(F)F 376.8, C-H in methane (C) 438.0
  formed: C-C in CC(=O)OC(=O)CCO 381.0, C-H in CC(F)F 439.0